One bond to hydrogen stretched or pressed: calculated positions (Å) and forces (eV/Å, ±0.009); atoms in the order of the SMILES, hydrogens last

molecule	bond	relaxed length (Å)	length (Å)	force on H, away from its neighbour (eV/Å)	energy above the relaxed shape (eV)
CC(=O)CC(=S)[Si](C)(C)C	C9–H19	1.092	1.005	3.671	0.146

**CC(=O)CC(=S)[Si](C)(C)C**

24
positions, forces
C 1.565 -0.430 -3.016 0.001 -0.001 -0.030
C 1.250 0.402 -1.807 0.001 0.022 0.014
O 0.589 1.415 -1.854 0.008 -0.013 -0.008
C 1.774 -0.130 -0.473 -0.009 0.000 -0.003
C 0.642 -0.899 0.168 -0.009 0.008 0.014
S 0.559 -2.520 0.022 0.000 -0.016 -0.006
Si -0.774 0.026 1.054 0.070 -0.027 -0.033
C -2.191 0.135 -0.150 0.018 0.006 0.002
C -0.174 1.724 1.538 2.512 -1.690 -1.709
C -1.244 -0.963 2.559 0.036 0.016 0.002
H 1.318 -1.473 -2.816 0.001 -0.001 0.001
H 1.020 -0.062 -3.880 0.002 -0.003 0.013
H 2.638 -0.387 -3.207 -0.009 -0.001 0.006
H 2.628 -0.786 -0.633 0.011 -0.007 -0.005
H 2.053 0.728 0.138 -0.007 0.006 0.005
H -2.501 -0.860 -0.468 -0.006 -0.007 0.001
H -1.906 0.711 -1.030 -0.001 0.002 -0.006
H -3.047 0.626 0.315 -0.018 0.003 0.005
H -0.894 2.219 2.035 -2.637 1.800 1.811
H 0.090 2.304 0.654 0.050 -0.050 -0.021
H 0.698 1.671 2.192 0.031 -0.038 -0.051
H -1.571 -1.964 2.279 -0.004 -0.013 -0.001
H -0.401 -1.062 3.245 -0.018 0.000 -0.014
H -2.057 -0.470 3.093 -0.018 0.004 0.013